Computed reaction enthalpies from bond strengths (isolated molecules, 298.15 K, bond dissociation enthalpies in kJ/mol, machine-learned potential, ±2 kJ/mol)

Oc1coc(C2CC2)n1 + bromine, BrBr → Oc1coc(Br)n1 + bromocyclopropane, BrC1CC1: ΔH 31.3 kJ/mol
  broken: C-C in Oc1coc(C2CC2)n1 515.4, Br-Br in bromine, BrBr 192.5
  formed: C-Br in Oc1coc(Br)n1 352.3, C-Br in bromocyclopropane, BrC1CC1 324.3